Conformers, computed (gas phase, atoms numbered as in the SMILES, hydrogens last, ±0.004 eV):

C=C(NC(C)=O)c1nnc(N)[nH]1

| conformer | shape | energy above the lowest (eV) |
| --- | --- | --- |
| 1 | C1-C2-N3-C4 0°; C2-N3-C4-C5 -178°; C1-C2-C7-N8 177°; N9-C10-N11-H19 -129°; hydrogen bond N3-H···N8 2.17 Å | 0.000 |
| 2 | C1-C2-N3-C4 0°; C2-N3-C4-C5 179°; C1-C2-C7-N8 -177°; N9-C10-N11-H19 4°; hydrogen bond N3-H···N8 2.17 Å | 0.000 |
| 3 | C1-C2-N3-C4 1°; C2-N3-C4-C5 177°; C1-C2-C7-N8 178°; N9-C10-N11-H19 -128°; hydrogen bond N3-H···N8 2.17 Å | 0.000 |

C=C(NC(C)=O)c1nnn(CN[C@H]2CCN(C(N)=O)C2)c1C#N

| conformer | shape | energy above the lowest (eV) |
| --- | --- | --- |
| 1 | C1-C2-N3-C4 0°; C2-N3-C4-C5 -176°; C1-C2-C7-N8 174°; N9-N10-C11-N12 -109°; N10-C11-N12-C13 65°; hydrogen bond N3-H···N8 2.16 Å | 0.000 |
| 2 | C1-C2-N3-C4 -1°; C2-N3-C4-C5 -177°; C1-C2-C7-N8 -179°; N9-N10-C11-N12 -68°; N10-C11-N12-C13 -62°; hydrogen bond N3-H···N8 2.15 Å | 0.086 |
| 3 | C1-C2-N3-C4 -1°; C2-N3-C4-C5 -177°; C1-C2-C7-N8 179°; N9-N10-C11-N12 -104°; N10-C11-N12-C13 81°; hydrogen bond N3-H···N8 2.15 Å | 0.164 |
| 4 | C1-C2-N3-C4 -1°; C2-N3-C4-C5 -177°; C1-C2-C7-N8 180°; N9-N10-C11-N12 -116°; N10-C11-N12-C13 -133°; hydrogen bond N3-H···N8 2.15 Å | 0.169 |
| 5 | C1-C2-N3-C4 0°; C2-N3-C4-C5 178°; C1-C2-C7-N8 179°; N9-N10-C11-N12 111°; N10-C11-N12-C13 138°; hydrogen bond N3-H···N8 2.15 Å | 0.219 |

C=C(NC(C)=O)n1cnnn1

| conformer | shape | energy above the lowest (eV) |
| --- | --- | --- |
| 1 | C1-C2-N3-C4 -1°; C2-N3-C4-C5 -178°; C1-C2-N7-C8 -1° | 0.000 |
| 2 | C1-C2-N3-C4 17°; C2-N3-C4-C5 -180°; C1-C2-N7-C8 -135° | 0.157 |
| 3 | C1-C2-N3-C4 -114°; C2-N3-C4-C5 -10°; C1-C2-N7-C8 -149° | 0.163 |
| 4 | C1-C2-N3-C4 -118°; C2-N3-C4-C5 170°; C1-C2-N7-C8 -168° | 0.164 |
| 5 | C1-C2-N3-C4 0°; C2-N3-C4-C5 0°; C1-C2-N7-C8 0°; hydrogen bond N3-H···N11 2.08 Å | 0.239 |

C=C(N[C@H]([C@H]1C[C@H]1O)S(N)(=O)=O)c1cccc2sc(Cl)c(CO)c12

| conformer | shape | energy above the lowest (eV) |
| --- | --- | --- |
| 1 | C1-C2-N3-C4 -7°; C2-N3-C4-C5 -133°; N3-C4-C5-C6 90°; C6-C7-O8-H33 136°; N3-C4-S9-N10 -50°; hydrogen bond N3-H···O23 2.13 Å; hydrogen bond O8-H···O11 2.00 Å | 0.000 |
| 2 | C1-C2-N3-C4 135°; C2-N3-C4-C5 -97°; N3-C4-C5-C6 -58°; C6-C7-O8-H33 143°; N3-C4-S9-N10 -72°; hydrogen bond N10-H···O23 2.07 Å | 0.089 |
| 3 | C1-C2-N3-C4 3°; C2-N3-C4-C5 -147°; N3-C4-C5-C6 -30°; C6-C7-O8-H33 46°; N3-C4-S9-N10 -73°; hydrogen bond N10-H···O23 1.88 Å | 0.136 |
| 4 | C1-C2-N3-C4 -158°; C2-N3-C4-C5 -159°; N3-C4-C5-C6 -27°; C6-C7-O8-H33 44°; N3-C4-S9-N10 31°; hydrogen bond N10-H···O23 1.96 Å; hydrogen bond O23-H···O12 1.90 Å | 0.168 |
| 5 | C1-C2-N3-C4 12°; C2-N3-C4-C5 -122°; N3-C4-C5-C6 67°; C6-C7-O8-H33 -74°; N3-C4-S9-N10 -65° | 0.200 |

C=C(N[C@H]([C@H]1C[C@@H]1O)S(N)(=O)=O)c1cccc2sc(Cl)c(CO)c12

| conformer | shape | energy above the lowest (eV) |
| --- | --- | --- |
| 1 | C1-C2-N3-C4 -21°; C2-N3-C4-C5 -139°; N3-C4-C5-C6 83°; C6-C7-O8-H33 -155°; N3-C4-S9-N10 61°; hydrogen bond N10-H···O23 1.88 Å | 0.000 |
| 2 | C1-C2-N3-C4 -134°; C2-N3-C4-C5 -161°; N3-C4-C5-C6 80°; C6-C7-O8-H33 75°; N3-C4-S9-N10 170° | 0.067 |
| 3 | C1-C2-N3-C4 129°; C2-N3-C4-C5 -81°; N3-C4-C5-C6 -152°; C6-C7-O8-H33 78°; N3-C4-S9-N10 -65°; hydrogen bond N10-H···O23 1.97 Å | 0.093 |
| 4 | C1-C2-N3-C4 3°; C2-N3-C4-C5 -151°; N3-C4-C5-C6 82°; C6-C7-O8-H33 76°; N3-C4-S9-N10 -179° | 0.195 |
| 5 | C1-C2-N3-C4 132°; C2-N3-C4-C5 58°; N3-C4-C5-C6 77°; C6-C7-O8-H33 -149°; N3-C4-S9-N10 -47° | 0.224 |

C=C(N[C@H]([C@@H]1C[C@@H]1O)S(N)(=O)=O)c1cccc2sc(Cl)c(CO)c12

| conformer | shape | energy above the lowest (eV) |
| --- | --- | --- |
| 1 | C1-C2-N3-C4 134°; C2-N3-C4-C5 -98°; N3-C4-C5-C6 26°; C6-C7-O8-H33 -137°; N3-C4-S9-N10 -67°; hydrogen bond N3-H···O8 2.04 Å; hydrogen bond O8-H···O11 1.99 Å; hydrogen bond N10-H···O23 2.03 Å | 0.000 |
| 2 | C1-C2-N3-C4 15°; C2-N3-C4-C5 -156°; N3-C4-C5-C6 158°; C6-C7-O8-H33 -156°; N3-C4-S9-N10 -69°; hydrogen bond O8-H···O23 1.91 Å | 0.096 |
| 3 | C1-C2-N3-C4 124°; C2-N3-C4-C5 -101°; N3-C4-C5-C6 147°; C6-C7-O8-H33 -146°; N3-C4-S9-N10 -63°; hydrogen bond N10-H···O23 2.04 Å | 0.157 |
| 4 | C1-C2-N3-C4 5°; C2-N3-C4-C5 -155°; N3-C4-C5-C6 25°; C6-C7-O8-H33 -139°; N3-C4-S9-N10 -177°; hydrogen bond N3-H···O8 2.10 Å; hydrogen bond O8-H···O11 1.99 Å | 0.286 |
| 5 | C1-C2-N3-C4 -124°; C2-N3-C4-C5 -142°; N3-C4-C5-C6 162°; C6-C7-O8-H33 -147°; N3-C4-S9-N10 -159°; hydrogen bond N10-H···O23 2.07 Å | 0.313 |